**Reaction enthalpies from bond strengths (calculated, isolated molecules, 298.15 K, bond dissociation enthalpies in kcal/mol, ±0.4 kcal/mol)**

OC=CBr + methane, C -> CC(Br)=CO + hydrogen, [H][H]; broken C-H in OC=CBr 113.6, C-H in methane, C 104.7; formed C-C in CC(Br)=CO 105.4, H-H in hydrogen, [H][H] 104.1; ΔH 218.3 - 209.5 = 8.8 kcal/mol